Bond strengths (calculated, gas phase, 298.15 K, ±2 kJ/mol)

N#Cc1ccsc1

bond	radicals formed	bond dissociation enthalpy (kJ/mol)
C-C	[C]#N + [c]1ccsc1	570
C-H	N#Cc1[c]scc1 + [H]	500
C-H	N#Cc1c[c]sc1 + [H]	496
C-H	N#Cc1[c]csc1 + [H]	491

N#Cc1cscc1C#N

bond	radicals formed	bond dissociation enthalpy (kJ/mol)
C-C	[C]#N + N#Cc1[c]csc1	562
C-H	N#Cc1[c]scc1C#N + [H]	503

N#Cc1cscc1CN

bond	radicals formed	bond dissociation enthalpy (kJ/mol)
C-C	[C]#N + NCc1[c]csc1	574
C-H	N#Cc1[c]scc1CN + [H]	498
C-H	N#Cc1cs[c]c1CN + [H]	496
N-H	N#Cc1cscc1C[NH] + [H]	425
C-C	N#Cc1[c]csc1 + [CH2]N	423
C-H	N#Cc1cscc1[CH]N + [H]	337
C-N	[CH2]c1cscc1C#N + [NH2]	311

N#Cc1cscc1F

bond	radicals formed	bond dissociation enthalpy (kJ/mol)
C-C	[C]#N + Fc1[c]csc1	568
C-F	N#Cc1[c]csc1 + [F]	523
C-H	N#Cc1cs[c]c1F + [H]	506
C-H	N#Cc1[c]scc1F + [H]	501